# Calculated proton affinities of CSC(N)C(=O)OCCN (gas phase, 298.15 K, ±2 kJ/mol)

ion formed: atom, proton affinity (kJ/mol)
CSC(N)C(=O)OCC[NH3+]: N, 937.9
CSC([NH3+])C(=O)OCCN: N, 929.4
C[SH+]C(N)C(=O)OCCN: S, 862.8